Bond lengths and angles, calculated (gas phase, atoms numbered as in the SMILES, hydrogens last):

**N#C[C@]1(O)CC[C@@H](Cl)[C@@H]1NS(=O)(=O)c1cccc(C(F)(F)F)n1**

{"bond": "N1#C2", "length_angstrom": 1.157}
{"bond": "C2-C3", "length_angstrom": 1.482}
{"bond": "C3-O4", "length_angstrom": 1.399}
{"bond": "C3-C5", "length_angstrom": 1.550}
{"bond": "C5-C6", "length_angstrom": 1.539}
{"bond": "C6-C7", "length_angstrom": 1.519}
{"bond": "C7-Cl8", "length_angstrom": 1.774}
{"bond": "C7-C9", "length_angstrom": 1.520}
{"bond": "C9-N10", "length_angstrom": 1.447}
{"bond": "N10-S11", "length_angstrom": 1.623}
{"bond": "S11=O12", "length_angstrom": 1.431}
{"bond": "S11=O13", "length_angstrom": 1.423}
{"bond": "S11-C14", "length_angstrom": 1.778}
{"bond": "C14:C15", "length_angstrom": 1.388}
{"bond": "C15:C16", "length_angstrom": 1.389}
{"bond": "C16:C17", "length_angstrom": 1.389}
{"bond": "C17:C18", "length_angstrom": 1.389}
{"bond": "C18-C19", "length_angstrom": 1.512}
{"bond": "C19-F20", "length_angstrom": 1.332}
{"bond": "C19-F21", "length_angstrom": 1.336}
{"bond": "C19-F22", "length_angstrom": 1.331}
{"bond": "C18:N23", "length_angstrom": 1.329}
{"bond": "C9-C3", "length_angstrom": 1.557}
{"bond": "N23:C14", "length_angstrom": 1.326}
{"bond": "O4-H24", "length_angstrom": 0.969}
{"bond": "C5-H25", "length_angstrom": 1.087}
{"bond": "C5-H26", "length_angstrom": 1.086}
{"bond": "C6-H27", "length_angstrom": 1.086}
{"bond": "C6-H28", "length_angstrom": 1.090}
{"bond": "C7-H29", "length_angstrom": 1.091}
{"bond": "C9-H30", "length_angstrom": 1.091}
{"bond": "N10-H31", "length_angstrom": 1.012}
{"bond": "C15-H32", "length_angstrom": 1.079}
{"bond": "C16-H33", "length_angstrom": 1.080}
{"bond": "C17-H34", "length_angstrom": 1.078}

{"angle": "N1-C2-C3", "value_degrees": 175.1}
{"angle": "C2-C3-O4", "value_degrees": 111.3}
{"angle": "C2-C3-C5", "value_degrees": 110.2}
{"angle": "C2-C3-C9", "value_degrees": 107.6}
{"angle": "O4-C3-C5", "value_degrees": 109.6}
{"angle": "O4-C3-C9", "value_degrees": 113.5}
{"angle": "C5-C3-C9", "value_degrees": 104.3}
{"angle": "C3-C5-C6", "value_degrees": 106.4}
{"angle": "C5-C6-C7", "value_degrees": 103.6}
{"angle": "C6-C7-Cl8", "value_degrees": 113.8}
{"angle": "C6-C7-C9", "value_degrees": 102.5}
{"angle": "Cl8-C7-C9", "value_degrees": 112.4}
{"angle": "C7-C9-N10", "value_degrees": 113.1}
{"angle": "C7-C9-C3", "value_degrees": 103.1}

**N#C[C@]1(CNCCCc2ccc3nsnc3c2)COC[C@@]1(O)C#N**

{"bond": "N1#C2", "length_angstrom": 1.157}
{"bond": "C2-C3", "length_angstrom": 1.469}
{"bond": "C3-C4", "length_angstrom": 1.528}
{"bond": "C4-N5", "length_angstrom": 1.459}
{"bond": "N5-C6", "length_angstrom": 1.464}
{"bond": "C6-C7", "length_angstrom": 1.522}
{"bond": "C7-C8", "length_angstrom": 1.533}
{"bond": "C8-C9", "length_angstrom": 1.506}
{"bond": "C9:C10", "length_angstrom": 1.434}
{"bond": "C10:C11", "length_angstrom": 1.366}
{"bond": "C11:C12", "length_angstrom": 1.419}
{"bond": "C12:N13", "length_angstrom": 1.344}
{"bond": "N13:S14", "length_angstrom": 1.606}
{"bond": "S14:N15", "length_angstrom": 1.607}
{"bond": "N15:C16", "length_angstrom": 1.344}
{"bond": "C16:C17", "length_angstrom": 1.419}
{"bond": "C3-C18", "length_angstrom": 1.532}
{"bond": "C18-O19", "length_angstrom": 1.426}
{"bond": "O19-C20", "length_angstrom": 1.421}
{"bond": "C20-C21", "length_angstrom": 1.526}
{"bond": "C21-O22", "length_angstrom": 1.390}
{"bond": "C21-C23", "length_angstrom": 1.482}
{"bond": "C23#N24", "length_angstrom": 1.157}
{"bond": "C21-C3", "length_angstrom": 1.559}
{"bond": "C17:C9", "length_angstrom": 1.371}
{"bond": "C16:C12", "length_angstrom": 1.428}
{"bond": "C4-H25", "length_angstrom": 1.096}
{"bond": "C4-H26", "length_angstrom": 1.090}
{"bond": "N5-H27", "length_angstrom": 1.015}
{"bond": "C6-H28", "length_angstrom": 1.091}
{"bond": "C6-H29", "length_angstrom": 1.099}
{"bond": "C7-H30", "length_angstrom": 1.092}
{"bond": "C7-H31", "length_angstrom": 1.091}
{"bond": "C8-H32", "length_angstrom": 1.092}
{"bond": "C8-H33", "length_angstrom": 1.092}
{"bond": "C10-H34", "length_angstrom": 1.083}
{"bond": "C11-H35", "length_angstrom": 1.080}
{"bond": "C17-H36", "length_angstrom": 1.082}
{"bond": "C18-H37", "length_angstrom": 1.093}
{"bond": "C18-H38", "length_angstrom": 1.088}
{"bond": "C20-H39", "length_angstrom": 1.086}
{"bond": "C20-H40", "length_angstrom": 1.092}
{"bond": "O22-H41", "length_angstrom": 0.974}

{"angle": "N1-C2-C3", "value_degrees": 177.0}
{"angle": "C2-C3-C4", "value_degrees": 109.0}
{"angle": "C2-C3-C18", "value_degrees": 110.4}
{"angle": "C2-C3-C21", "value_degrees": 107.9}
{"angle": "C4-C3-C18", "value_degrees": 115.8}
{"angle": "C4-C3-C21", "value_degrees": 112.7}
{"angle": "C18-C3-C21", "value_degrees": 100.6}
{"angle": "C3-C4-N5", "value_degrees": 108.4}
{"angle": "C4-N5-C6", "value_degrees": 113.2}
{"angle": "N5-C6-C7", "value_degrees": 112.1}
{"angle": "C6-C7-C8", "value_degrees": 115.4}
{"angle": "C7-C8-C9", "value_degrees": 114.2}
{"angle": "C8-C9-C10", "value_degrees": 118.8}
{"angle": "C8-C9-C17", "value_degrees": 121.1}

**N#C[C@]1(O)CS[C@](N)(CO)[C@H](OC(F)(F)F)[C@@H]1CO**

{"bond": "N1#C2", "length_angstrom": 1.156}
{"bond": "C2-C3", "length_angstrom": 1.486}
{"bond": "C3-O4", "length_angstrom": 1.410}
{"bond": "C3-C5", "length_angstrom": 1.526}
{"bond": "C5-S6", "length_angstrom": 1.791}
{"bond": "S6-C7", "length_angstrom": 1.821}
{"bond": "C7-N8", "length_angstrom": 1.455}
{"bond": "C7-C9", "length_angstrom": 1.538}
{"bond": "C9-O10", "length_angstrom": 1.414}
{"bond": "C7-C11", "length_angstrom": 1.535}
{"bond": "C11-O12", "length_angstrom": 1.442}
{"bond": "O12-C13", "length_angstrom": 1.338}
{"bond": "C13-F14", "length_angstrom": 1.315}
{"bond": "C13-F15", "length_angstrom": 1.341}
{"bond": "C13-F16", "length_angstrom": 1.341}
{"bond": "C11-C17", "length_angstrom": 1.536}
{"bond": "C17-C18", "length_angstrom": 1.524}
{"bond": "C18-O19", "length_angstrom": 1.429}
{"bond": "C17-C3", "length_angstrom": 1.549}
{"bond": "O4-H20", "length_angstrom": 0.968}
{"bond": "C5-H21", "length_angstrom": 1.087}
{"bond": "C5-H22", "length_angstrom": 1.088}
{"bond": "N8-H23", "length_angstrom": 1.014}
{"bond": "N8-H24", "length_angstrom": 1.016}
{"bond": "C9-H25", "length_angstrom": 1.090}
{"bond": "C9-H26", "length_angstrom": 1.091}
{"bond": "O10-H27", "length_angstrom": 0.960}
{"bond": "C11-H28", "length_angstrom": 1.095}
{"bond": "C17-H29", "length_angstrom": 1.092}
{"bond": "C18-H30", "length_angstrom": 1.091}
{"bond": "C18-H31", "length_angstrom": 1.091}
{"bond": "O19-H32", "length_angstrom": 0.959}

{"angle": "N1-C2-C3", "value_degrees": 176.5}
{"angle": "C2-C3-O4", "value_degrees": 109.0}
{"angle": "C2-C3-C5", "value_degrees": 110.4}
{"angle": "C2-C3-C17", "value_degrees": 110.4}
{"angle": "O4-C3-C5", "value_degrees": 104.1}
{"angle": "O4-C3-C17", "value_degrees": 110.5}
{"angle": "C5-C3-C17", "value_degrees": 112.1}
{"angle": "C3-C5-S6", "value_degrees": 113.0}
{"angle": "C5-S6-C7", "value_degrees": 97.4}
{"angle": "S6-C7-N8", "value_degrees": 109.9}
{"angle": "S6-C7-C9", "value_degrees": 105.5}
{"angle": "S6-C7-C11", "value_degrees": 109.7}
{"angle": "N8-C7-C9", "value_degrees": 112.2}
{"angle": "N8-C7-C11", "value_degrees": 107.3}

**N#C[C@]1(O)CS[C@@](N)(CO)[C@H](OC(F)(F)F)[C@@H]1CO**

{"bond": "N1#C2", "length_angstrom": 1.156}
{"bond": "C2-C3", "length_angstrom": 1.485}
{"bond": "C3-O4", "length_angstrom": 1.411}
{"bond": "C3-C5", "length_angstrom": 1.528}
{"bond": "C5-S6", "length_angstrom": 1.796}
{"bond": "S6-C7", "length_angstrom": 1.826}
{"bond": "C7-N8", "length_angstrom": 1.448}
{"bond": "C7-C9", "length_angstrom": 1.532}
{"bond": "C9-O10", "length_angstrom": 1.410}
{"bond": "C7-C11", "length_angstrom": 1.533}
{"bond": "C11-O12", "length_angstrom": 1.446}
{"bond": "O12-C13", "length_angstrom": 1.340}
{"bond": "C13-F14", "length_angstrom": 1.340}
{"bond": "C13-F15", "length_angstrom": 1.317}
{"bond": "C13-F16", "length_angstrom": 1.339}
{"bond": "C11-C17", "length_angstrom": 1.535}
{"bond": "C17-C18", "length_angstrom": 1.524}
{"bond": "C18-O19", "length_angstrom": 1.429}
{"bond": "C17-C3", "length_angstrom": 1.550}
{"bond": "O4-H20", "length_angstrom": 0.969}
{"bond": "C5-H21", "length_angstrom": 1.088}
{"bond": "C5-H22", "length_angstrom": 1.088}
{"bond": "N8-H23", "length_angstrom": 1.011}
{"bond": "N8-H24", "length_angstrom": 1.013}
{"bond": "C9-H25", "length_angstrom": 1.094}
{"bond": "C9-H26", "length_angstrom": 1.086}
{"bond": "O10-H27", "length_angstrom": 0.964}
{"bond": "C11-H28", "length_angstrom": 1.090}
{"bond": "C17-H29", "length_angstrom": 1.093}
{"bond": "C18-H30", "length_angstrom": 1.090}
{"bond": "C18-H31", "length_angstrom": 1.091}
{"bond": "O19-H32", "length_angstrom": 0.959}

{"angle": "N1-C2-C3", "value_degrees": 176.7}
{"angle": "C2-C3-O4", "value_degrees": 109.1}
{"angle": "C2-C3-C5", "value_degrees": 110.1}
{"angle": "C2-C3-C17", "value_degrees": 110.3}
{"angle": "O4-C3-C5", "value_degrees": 103.8}
{"angle": "O4-C3-C17", "value_degrees": 110.5}
{"angle": "C5-C3-C17", "value_degrees": 112.7}
{"angle": "C3-C5-S6", "value_degrees": 114.2}
{"angle": "C5-S6-C7", "value_degrees": 99.2}
{"angle": "S6-C7-N8", "value_degrees": 109.7}
{"angle": "S6-C7-C9", "value_degrees": 110.8}
{"angle": "S6-C7-C11", "value_degrees": 110.4}
{"angle": "N8-C7-C9", "value_degrees": 105.8}
{"angle": "N8-C7-C11", "value_degrees": 109.2}

**N#C[C@]1(OC(=O)[C@H]2CCCNC2)CCC[C@H]1O**

{"bond": "N1#C2", "length_angstrom": 1.156}
{"bond": "C2-C3", "length_angstrom": 1.473}
{"bond": "C3-O4", "length_angstrom": 1.430}
{"bond": "O4-C5", "length_angstrom": 1.360}
{"bond": "C5=O6", "length_angstrom": 1.201}
{"bond": "C5-C7", "length_angstrom": 1.508}
{"bond": "C7-C8", "length_angstrom": 1.537}
{"bond": "C8-C9", "length_angstrom": 1.525}
{"bond": "C9-C10", "length_angstrom": 1.528}
{"bond": "C10-N11", "length_angstrom": 1.457}
{"bond": "N11-C12", "length_angstrom": 1.454}
{"bond": "C3-C13", "length_angstrom": 1.532}
{"bond": "C13-C14", "length_angstrom": 1.541}
{"bond": "C14-C15", "length_angstrom": 1.547}
{"bond": "C15-C16", "length_angstrom": 1.517}
{"bond": "C16-O17", "length_angstrom": 1.411}
{"bond": "C16-C3", "length_angstrom": 1.543}
{"bond": "C12-C7", "length_angstrom": 1.533}
{"bond": "C7-H18", "length_angstrom": 1.093}
{"bond": "C8-H19", "length_angstrom": 1.090}
{"bond": "C8-H20", "length_angstrom": 1.093}
{"bond": "C9-H21", "length_angstrom": 1.091}
{"bond": "C9-H22", "length_angstrom": 1.095}
{"bond": "C10-H23", "length_angstrom": 1.094}
{"bond": "C10-H24", "length_angstrom": 1.089}
{"bond": "N11-H25", "length_angstrom": 1.012}
{"bond": "C12-H26", "length_angstrom": 1.093}
{"bond": "C12-H27", "length_angstrom": 1.089}
{"bond": "C13-H28", "length_angstrom": 1.084}
{"bond": "C13-H29", "length_angstrom": 1.089}
{"bond": "C14-H30", "length_angstrom": 1.087}
{"bond": "C14-H31", "length_angstrom": 1.088}
{"bond": "C15-H32", "length_angstrom": 1.089}
{"bond": "C15-H33", "length_angstrom": 1.087}
{"bond": "C16-H34", "length_angstrom": 1.092}
{"bond": "O17-H35", "length_angstrom": 0.961}

{"angle": "N1-C2-C3", "value_degrees": 175.4}
{"angle": "C2-C3-O4", "value_degrees": 110.4}
{"angle": "C2-C3-C13", "value_degrees": 111.9}
{"angle": "C2-C3-C16", "value_degrees": 108.7}
{"angle": "O4-C3-C13", "value_degrees": 115.2}
{"angle": "O4-C3-C16", "value_degrees": 107.1}
{"angle": "C13-C3-C16", "value_degrees": 103.0}
{"angle": "C3-O4-C5", "value_degrees": 117.1}
{"angle": "O4-C5-O6", "value_degrees": 122.5}
{"angle": "O4-C5-C7", "value_degrees": 110.8}
{"angle": "O6-C5-C7", "value_degrees": 126.7}
{"angle": "C5-C7-C8", "value_degrees": 110.5}
{"angle": "C5-C7-C12", "value_degrees": 110.7}
{"angle": "C8-C7-C12", "value_degrees": 110.0}

**N#C[C@]1(OC(=O)[C@@H]2CCCNC2)CCC[C@H]1O**

{"bond": "N1#C2", "length_angstrom": 1.156}
{"bond": "C2-C3", "length_angstrom": 1.473}
{"bond": "C3-O4", "length_angstrom": 1.430}
{"bond": "O4-C5", "length_angstrom": 1.362}
{"bond": "C5=O6", "length_angstrom": 1.200}
{"bond": "C5-C7", "length_angstrom": 1.503}
{"bond": "C7-C8", "length_angstrom": 1.535}
{"bond": "C8-C9", "length_angstrom": 1.525}
{"bond": "C9-C10", "length_angstrom": 1.520}
{"bond": "C10-N11", "length_angstrom": 1.459}
{"bond": "N11-C12", "length_angstrom": 1.457}
{"bond": "C3-C13", "length_angstrom": 1.534}
{"bond": "C13-C14", "length_angstrom": 1.544}
{"bond": "C14-C15", "length_angstrom": 1.545}
{"bond": "C15-C16", "length_angstrom": 1.515}
{"bond": "C16-O17", "length_angstrom": 1.411}
{"bond": "C16-C3", "length_angstrom": 1.542}
{"bond": "C12-C7", "length_angstrom": 1.522}
{"bond": "C7-H18", "length_angstrom": 1.093}
{"bond": "C8-H19", "length_angstrom": 1.089}
{"bond": "C8-H20", "length_angstrom": 1.094}
{"bond": "C9-H21", "length_angstrom": 1.090}
{"bond": "C9-H22", "length_angstrom": 1.092}
{"bond": "C10-H23", "length_angstrom": 1.101}
{"bond": "C10-H24", "length_angstrom": 1.089}
{"bond": "N11-H25", "length_angstrom": 1.010}
{"bond": "C12-H26", "length_angstrom": 1.089}
{"bond": "C12-H27", "length_angstrom": 1.099}
{"bond": "C13-H28", "length_angstrom": 1.088}
{"bond": "C13-H29", "length_angstrom": 1.084}
{"bond": "C14-H30", "length_angstrom": 1.087}
{"bond": "C14-H31", "length_angstrom": 1.087}
{"bond": "C15-H32", "length_angstrom": 1.089}
{"bond": "C15-H33", "length_angstrom": 1.087}
{"bond": "C16-H34", "length_angstrom": 1.092}
{"bond": "O17-H35", "length_angstrom": 0.961}

{"angle": "N1-C2-C3", "value_degrees": 175.5}
{"angle": "C2-C3-O4", "value_degrees": 110.1}
{"angle": "C2-C3-C13", "value_degrees": 112.0}
{"angle": "C2-C3-C16", "value_degrees": 108.6}
{"angle": "O4-C3-C13", "value_degrees": 115.4}
{"angle": "O4-C3-C16", "value_degrees": 107.0}
{"angle": "C13-C3-C16", "value_degrees": 103.2}
{"angle": "C3-O4-C5", "value_degrees": 117.0}
{"angle": "O4-C5-O6", "value_degrees": 122.7}
{"angle": "O4-C5-C7", "value_degrees": 110.7}
{"angle": "O6-C5-C7", "value_degrees": 126.6}
{"angle": "C5-C7-C8", "value_degrees": 110.4}
{"angle": "C5-C7-C12", "value_degrees": 110.8}
{"angle": "C8-C7-C12", "value_degrees": 110.2}